Calculated geometry and vibrations of C(=C\c1cccc2c1CCCCNC2)/c1cnc2c(c1)CCC2, C21H24N2 (gas phase, Å, at the energy minimum):

Harmonic vibrations (cm^-1): 11, 25, 42, 61, 83, 103, 138, 149, 162, 172, 187, 224, 234, 269, 278, 303, 340, 363, 382, 412, 435, 449, 467, 484, 491, 502, 526, 552, 563, 586, 604, 627, 647, 705, 728, 734, 756, 764, 767, 798, 817, 821, 845, 867, 869, 889, 893, 915, 917, 927, 934, 946, 949, 970, 983, 987, 992, 1024, 1037, 1042, 1062, 1084, 1100, 1130, 1138, 1150, 1157, 1180, 1182, 1188, 1207, 1210, 1232, 1240, 1247, 1253, 1264, 1264, 1296, 1300, 1304, 1314, 1323, 1336, 1344, 1347, 1354, 1357, 1364, 1371, 1382, 1391, 1393, 1430, 1477, 1483, 1484, 1487, 1487, 1492, 1498, 1502, 1509, 1511, 1517, 1528, 1604, 1625, 1636, 1649, 1682, 3022, 3026, 3030, 3032, 3035, 3048, 3057, 3062, 3068, 3075, 3080, 3093, 3096, 3112, 3113, 3120, 3147, 3157, 3166, 3168, 3178, 3183, 3200, 3518
Zero-point energy: 255.3 kcal/mol
Entropy at 298.15 K (vibrations below 60 cm^-1 counted as 60): 594.4 J/(mol K)
Rotational constants (GHz): 0.615, 0.104, 0.096

47
C(=C\c1cccc2c1CCCCNC2)/c1cnc2c(c1)CCC2 C21H24N2
H -2.4861 0.4589 -1.0337
N -4.0928 1.2135 2.4418
H 5.3902 -1.3861 0.2845
H 3.8964 3.3309 1.0126
H -7.5131 -0.1164 -0.2823
H 4.4059 -0.8672 -2.4061
H -2.1966 1.7206 3.0594
H 2.4923 -1.2839 -2.3003
H 3.0408 -1.6489 1.0095
H -0.2350 1.7473 1.8041
N 5.0990 -1.6855 -0.6375
C 1.8192 -0.9541 -1.5115
C -4.8083 0.7858 1.4093
C 4.7565 -0.5132 -1.4372
H -5.2751 0.4176 -1.7873
H 1.4541 2.9763 0.9939
C -0.6906 1.3037 0.9251
H -5.3523 -1.0656 -0.8450
C 2.1076 2.2654 0.5071
C 4.3050 1.5678 -0.1447
C 3.4770 2.4695 0.5120
C -6.6499 0.5081 -0.0631
C -2.7819 1.3647 2.2191
C 1.5964 -2.1063 -0.5276
C -6.2912 0.5383 1.4325
H -6.8274 1.2986 1.9958
H 2.5880 -3.3339 0.9050
H -0.3530 0.4428 -0.9494
C 1.5484 1.1631 -0.1503
H 1.2811 -2.9882 -1.0915
C -2.9261 0.6571 -0.0647
H -6.8773 1.5215 -0.3949
H 5.6857 0.0259 -1.6260
C 2.3885 0.2659 -0.8384
C 0.0960 0.9475 -0.1033
H -6.4915 -0.4260 1.9072
H 5.3768 1.7234 -0.1479
H 3.8384 -3.0711 -1.5201
C 2.8288 -2.4553 0.3033
C -2.1373 1.1037 1.0058
C -5.3700 0.0252 -0.7759
C 4.1054 -2.7466 -0.5105
H 0.7750 -1.8495 0.1453
H 4.6264 -3.5871 -0.0512
C 3.7785 0.4639 -0.8139
C -4.2792 0.4958 0.1468
H 0.8770 -0.7182 -2.0059